Calculated positions (Å), relaxed molecules. Atoms in the order of the SMILES, hydrogens last

O1: at (-1.866, 3.007, 0.620)
C2: at (-1.188, 2.166, 0.101)
N3: at (-0.834, 0.957, 0.751)
C4: at (-0.108, 0.185, 0.028)
C5: at (0.341, -1.091, 0.544)
C6: at (1.094, -1.973, -0.121)
Br7: at (1.724, -1.737, -1.873)
H8: at (-0.794, 2.280, -0.926)
H9: at (0.193, 0.458, -0.988)
H10: at (0.037, -1.338, 1.554)
H11: at (1.401, -2.912, 0.310)

Bonds of each atom but hydrogen, with their lengths:
O1: C2 1.198
C2: O1 1.198, N3 1.418, H8 1.106
N3: C2 1.418, C4 1.283
C4: N3 1.283, C5 1.448, H9 1.094
C5: C4 1.448, C6 1.337, H10 1.083
C6: C5 1.337, Br7 1.877, H11 1.078
Br7: C6 1.877

Double bonds: O1=C2, N3=C4, C5=C6

SMILES: O=C/N=C/C=C\Br

O1: at (2.507, -0.845, 0.287)
C2: at (2.002, 0.451, 0.595)
C3: at (2.144, 1.332, -0.632)
C4: at (1.305, 0.840, -1.781)
C5: at (0.756, 1.786, -2.801)
C6: at (-0.188, 1.124, -1.825)
C7: at (-0.830, 1.927, -0.769)
C8: at (-1.841, 1.517, 0.007)
C9: at (-2.462, 0.144, -0.045)
C10: at (-1.630, -0.876, 0.698)
C11: at (-0.958, -1.889, 0.019)
C12: at (-0.166, -2.807, 0.706)
C13: at (-0.027, -2.713, 2.085)
C14: at (-0.693, -1.701, 2.775)
C15: at (-1.491, -0.796, 2.085)
H16: at (1.968, -1.484, 0.754)
H17: at (2.564, 0.879, 1.430)
H18: at (0.951, 0.390, 0.883)
H19: at (3.194, 1.357, -0.930)
H20: at (1.863, 2.352, -0.363)
H21: at (1.582, -0.142, -2.139)
H22: at (0.942, 2.841, -2.645)
H23: at (0.719, 1.480, -3.835)
H24: at (-0.787, 0.316, -2.222)
H25: at (-0.442, 2.927, -0.610)
H26: at (-2.219, 2.200, 0.757)
H27: at (-2.583, -0.182, -1.079)
H28: at (-3.460, 0.182, 0.394)
H29: at (-1.052, -1.962, -1.057)
H30: at (0.343, -3.590, 0.162)
H31: at (0.586, -3.423, 2.622)
H32: at (-0.596, -1.624, 3.849)
H33: at (-2.005, -0.014, 2.627)

Bonds of each atom but hydrogen, with their lengths:
O1: C2 1.425, H16 0.958
C2: O1 1.425, C3 1.517, H17 1.094, H18 1.091
C3: C2 1.517, C4 1.505, H19 1.092, H20 1.092
C4: C3 1.505, C5 1.496, C6 1.520, H21 1.081
C5: C4 1.496, C6 1.511, H22 1.083, H23 1.079
C6: C4 1.520, C5 1.511, C7 1.474, H24 1.081
C7: C6 1.474, C8 1.339, H25 1.084
C8: C7 1.339, C9 1.508, H26 1.083
C9: C8 1.508, C10 1.512, H27 1.091, H28 1.091
C10: C9 1.512, C11 1.392, C15 1.396
C11: C10 1.392, C12 1.394, H29 1.083
C12: C11 1.394, C13 1.389, H30 1.081
C13: C12 1.389, C14 1.394, H31 1.081
C14: C13 1.394, C15 1.390, H32 1.081
C15: C10 1.396, C14 1.390, H33 1.081

Double bond: C7=C8
Aromatic bonds: C10:C11, C10:C15, C11:C12, C12:C13, C13:C14, C14:C15

SMILES: OCC[C@@H]1C[C@@H]1/C=C\Cc1ccccc1

C1: at (1.590, -1.586, 0.050)
C2: at (0.807, -0.761, 1.059)
N3: at (-0.057, 0.221, 0.416)
C4: at (0.577, 1.442, -0.041)
C5: at (-1.299, -0.185, 0.052)
O6: at (-1.749, -1.283, 0.346)
C7: at (-2.168, 0.784, -0.728)
Cl8: at (-1.591, 0.945, -2.411)
H9: at (0.905, -2.127, -0.600)
H10: at (2.223, -2.310, 0.563)
H11: at (2.230, -0.956, -0.566)
H12: at (0.174, -1.405, 1.662)
H13: at (1.481, -0.217, 1.721)
H14: at (-0.160, 2.194, -0.297)
H15: at (1.200, 1.834, 0.761)
H16: at (1.200, 1.269, -0.921)
H17: at (-2.198, 1.779, -0.296)
H18: at (-3.164, 0.360, -0.768)

Bonds of each atom but hydrogen, with their lengths:
C1: C2 1.520, H9 1.088, H10 1.090, H11 1.089
C2: C1 1.520, N3 1.457, H12 1.086, H13 1.090
N3: C2 1.457, C4 1.450, C5 1.356
C4: N3 1.450, H14 1.084, H15 1.089, H16 1.092
C5: N3 1.356, O6 1.223, C7 1.517
O6: C5 1.223
C7: C5 1.517, Cl8 1.786, H17 1.085, H18 1.083
Cl8: C7 1.786

Double bond: C5=O6

SMILES: CCN(C)C(=O)CCl